Electron affinities of radicals (calculated, isolated molecules, 298.15 K, from a machine-learned potential, ±2 kJ/mol)

radical: anion | electron affinity (kJ/mol)
NC(=O)[CH]NCC(N)=O: NC(=O)[CH-]NCC(N)=O | 178
NC(=O)C[N]CC(N)=O: NC(=O)C[N-]CC(N)=O | 191
[CH2]C(=O)C1CC(N(C)C)OC1=O: [CH2-]C(=O)C1CC(N(C)C)OC1=O | 223
CC(=O)[C]1CC(N(C)C)OC1=O: CC(=O)[C-]1CC(N(C)C)OC1=O | 272
CCCC=CC(=O)[CH]C#N: CCCC=CC(=O)[CH-]C#N | 282
[NH]C(=O)CNCC(N)=O: [NH-]C(=O)CNCC(N)=O | 351
O=C(O)[N]C(F)F: O=C(O)[N-]C(F)F | 373
[O]C(=O)NC(F)F: O=C([O-])NC(F)F | 394
CN(C)N(C#N)C([O])=O: CN(C)N(C#N)C(=O)[O-] | 421